Proton affinities (calculated, gas phase, 298.15 K, machine-learned potential, ±2 kJ/mol)

CN(C)CC(O)CCN

| ion formed | atom | proton affinity (kJ/mol) |
| --- | --- | --- |
| C[NH+](C)CC(O)CCN | N | 1013 |
| CN(C)CC(O)CC[NH3+] | N | 983 |

CN(C)CC(O)CS(C)(=O)=O

| ion formed | atom | proton affinity (kJ/mol) |
| --- | --- | --- |
| C[NH+](C)CC(O)CS(C)(=O)=O | N | 974 |

CN(C)CC(O)C[N+](=O)[O-]

| ion formed | atom | proton affinity (kJ/mol) |
| --- | --- | --- |
| C[NH+](C)CC(O)C[N+](=O)[O-] | N | 949 |

CN(C)CC(O)Cc1ccccc1

| ion formed | atom | proton affinity (kJ/mol) |
| --- | --- | --- |
| C[NH+](C)CC(O)Cc1ccccc1 | N | 984 |

COC(=O)CC(O)CBr

| ion formed | atom | proton affinity (kJ/mol) |
| --- | --- | --- |
| COC(=[OH+])CC(O)CBr | O | 865 |
| C[OH+]C(=O)CC(O)CBr | O | 799 |

COC(=O)CC(O)CC(=O)OC

| ion formed | atom | proton affinity (kJ/mol) |
| --- | --- | --- |
| COC(=O)CC([OH2+])CC(=O)OC | O | 901 |
| COC(=O)CC(O)CC(=[OH+])OC | O | 898 |

COC(=O)CC(O)CC(C)(C)C

| ion formed | atom | proton affinity (kJ/mol) |
| --- | --- | --- |
| COC(=[OH+])CC(O)CC(C)(C)C | O | 889 |

COC(=O)CC(O)CCN

| ion formed | atom | proton affinity (kJ/mol) |
| --- | --- | --- |
| COC(=O)CC(O)CC[NH3+] | N | 975 |